Tautomers, computed (isolated molecules, 298.15 K, ±0.4 kcal/mol)

| tautomer A | tautomer B | ΔH (A to B) (kcal/mol) | ΔG (A to B) (kcal/mol) |
| --- | --- | --- | --- |
| C#Cc1ncc(C)[nH]1 | C#Cc1nc(C)c[nH]1 | -0.5 | -0.5 |
| C#CC1=NC(=CC)C=N1 | C#Cc1nc(C=C)c[nH]1 | -11.0 | -10.6 |
| C#Cc1ncc(C=C)[nH]1 | C#Cc1nc(C=C)c[nH]1 | -0.1 | 0.0 |
| C#Cc1ncc(Cl)[nH]1 | C#Cc1nc(Cl)c[nH]1 | -1.7 | -1.7 |